## Computed conformers (gas phase, atoms numbered as in the SMILES, hydrogens last, ±0.1 kcal/mol)

### Cc1nc(OC(F)(F)F)c(N(O)C(=O)[C@H]2CCCN2)[nH]1

{"conformer": "1", "shape": "N3-C4-O5-C6 -95°; C4-O5-C6-F7 -178°; C4-C10-N11-O12 18°; C10-N11-O12-H24 -130°; C10-N11-C13-O14 -3°; hydrogen bond O12-H···N19 1.83 Å; hydrogen bond N20-H···O14 2.06 Å", "relative_energy_kcal_per_mol": 0.00}
{"conformer": "2", "shape": "N3-C4-O5-C6 -82°; C4-O5-C6-F7 -54°; C4-C10-N11-O12 -6°; C10-N11-O12-H24 138°; C10-N11-C13-O14 0°; hydrogen bond O12-H···N19 1.79 Å; hydrogen bond N20-H···O14 2.00 Å", "relative_energy_kcal_per_mol": 0.86}
{"conformer": "3", "shape": "N3-C4-O5-C6 -82°; C4-O5-C6-F7 -173°; C4-C10-N11-O12 -6°; C10-N11-O12-H24 137°; C10-N11-C13-O14 2°; hydrogen bond O12-H···N19 1.76 Å; hydrogen bond N20-H···O14 2.00 Å", "relative_energy_kcal_per_mol": 1.12}
{"conformer": "4", "shape": "N3-C4-O5-C6 -96°; C4-O5-C6-F7 52°; C4-C10-N11-O12 21°; C10-N11-O12-H24 -81°; C10-N11-C13-O14 10°; hydrogen bond N19-H···O14 2.13 Å; hydrogen bond N20-H···O14 2.01 Å", "relative_energy_kcal_per_mol": 2.16}

### Cc1nc(OC(F)(F)F)cc2nnncc12

{"conformer": "1", "shape": "N3-C4-O5-C6 1°; C4-O5-C6-F7 -62°", "relative_energy_kcal_per_mol": 0.00}
{"conformer": "2", "shape": "N3-C4-O5-C6 -180°; C4-O5-C6-F7 -61°", "relative_energy_kcal_per_mol": 0.83}

### Cc1nc(O[C@H](NO)C(=O)O)nn1C#N

{"conformer": "1", "shape": "N3-C4-O5-C6 -172°; C4-O5-C6-N7 -165°; O5-C6-N7-O8 -79°; C6-N7-O8-H21 107°; O5-C6-C9-O10 1°", "relative_energy_kcal_per_mol": 0.00}
{"conformer": "2", "shape": "N3-C4-O5-C6 177°; C4-O5-C6-N7 -155°; O5-C6-N7-O8 82°; C6-N7-O8-H21 -114°; O5-C6-C9-O10 165°", "relative_energy_kcal_per_mol": 0.48}
{"conformer": "3", "shape": "N3-C4-O5-C6 179°; C4-O5-C6-N7 -173°; O5-C6-N7-O8 67°; C6-N7-O8-H21 123°; O5-C6-C9-O10 -147°", "relative_energy_kcal_per_mol": 1.12}
{"conformer": "4", "shape": "N3-C4-O5-C6 -24°; C4-O5-C6-N7 -147°; O5-C6-N7-O8 58°; C6-N7-O8-H21 128°; O5-C6-C9-O10 103°; hydrogen bond O11-H···N3 1.89 Å", "relative_energy_kcal_per_mol": 1.56}
{"conformer": "5", "shape": "N3-C4-O5-C6 -18°; C4-O5-C6-N7 65°; O5-C6-N7-O8 60°; C6-N7-O8-H21 124°; O5-C6-C9-O10 1°; hydrogen bond N7-H···N3 2.17 Å", "relative_energy_kcal_per_mol": 1.75}

### Cc1nc(O[C@]2(Cl)CC[C@H]3OCCCS[C@H]32)nc(O)c1Cl

{"conformer": "1", "shape": "N3-C4-O5-C6 -6°; C4-O5-C6-Cl7 -62°; N17-C18-O19-H37 0°", "relative_energy_kcal_per_mol": 0.00}
{"conformer": "2", "shape": "N3-C4-O5-C6 5°; C4-O5-C6-Cl7 64°; N17-C18-O19-H37 0°", "relative_energy_kcal_per_mol": 0.59}
{"conformer": "3", "shape": "N3-C4-O5-C6 179°; C4-O5-C6-Cl7 -63°; N17-C18-O19-H37 3°", "relative_energy_kcal_per_mol": 0.69}
{"conformer": "4", "shape": "N3-C4-O5-C6 175°; C4-O5-C6-Cl7 -67°; N17-C18-O19-H37 -2°", "relative_energy_kcal_per_mol": 0.77}
{"conformer": "5", "shape": "N3-C4-O5-C6 180°; C4-O5-C6-Cl7 65°; N17-C18-O19-H37 -2°", "relative_energy_kcal_per_mol": 1.15}